Enthalpies of isomers (computed, isolated molecules, 298.15 K):

C8H18N4O2P2S (±0.3 kcal/mol)

isomer: enthalpy above the lowest of these (kcal/mol)
C[P@@](CS(N)(=O)=O)c1cn[nH]c1[P@@](C)CCN: 0.6
C[P@](CCN)c1[nH]ncc1[P@@](C)CS(N)(=O)=O: 0.0

C7H10ClNO (±0.5 kcal/mol)

C#CCCOC(=N)CCCl: 42.8
CC#CCOC(=N)CCCl: 41.9
C#CCCN(C=O)CCCl: 35.1
CC#CCN(C=O)CCCl: 33.2
O=C1N[C@@H](CCl)[C@@H]1C1CC1: 21.0
O=C1N[C@@H](Cl)[C@@H]1C1CCC1: 19.1
C=CC[C@@H]1C(=O)N[C@H]1CCl: 15.0
C=CC[C@@H]1NC(=O)[C@H]1CCl: 14.9
NCC[C@@H](Cl)c1ccco1: 12.8
C=C(C)[C@@H]1C(=O)N[C@H]1CCl: 12.3
N#CC[C@@H](CC=O)CCCl: 5.7
CC(=O)C[C@@H](C#N)CCCl: 0.0

C6H7N5O3S (±0.7 kcal/mol)

N#CCOc1cnnnc1CS(N)(=O)=O: 71.3
CO[C@@H](N)NC(=O)c1nnsc1OC#N: 62.6
CC(=O)[C@@H](C(N)=O)C(=O)Nc1nnsn1: 0.0

C5H8BrNO4 (±0.5 kcal/mol)

COC(=O)COC(=O)[C@@H](N)Br: 8.3
CC(=O)N[C@@H](O)C(=O)OCBr: 3.0
CC(=O)NCOC(=O)[C@@H](O)Br: 0.0

C7H12F2N2O3S (±0.2 kcal/mol)

CS[C@@H]1C[C@@H](C(F)F)[C@@H]([N+](=O)[O-])CNO1: 4.6
CS[C@@H]1C[C@@H](C(F)F)[C@H]([N+](=O)[O-])CNO1: 2.3
CS[C@@H]1C[C@H](C(F)F)[C@@H]([N+](=O)[O-])CNO1: 0.1
CS[C@@H]1C[C@H](C(F)F)[C@H]([N+](=O)[O-])CNO1: 0.0

C11H10F3NO (±0.3 kcal/mol)

C=C[C@@H](O/C=C\C(F)(F)F)c1ccncc1: 2.4
C=C[C@@H](O/C=C/C(F)(F)F)c1ccncc1: 0.0

C13H14N2 (±0.2 kcal/mol)

C#C[C@@H](C=C)N/C=C/c1ccc(N)cc1: 0.0
C#C[C@@H](C=C)N/C=C\c1ccc(N)cc1: 0.0

C7H9FO2 (±0.2 kcal/mol)

C=C[C@@H](O/C=C/F)[C@@H]1CO1: 1.7
C=C[C@@H](O/C=C/F)[C@H]1CO1: 1.6
C=C[C@@H](O/C=C\F)[C@@H]1CO1: 0.7
C=C[C@@H](O/C=C\F)[C@H]1CO1: 0.0